## Calculated reaction thermochemistry (isolated molecules, 298.15 K, ±0.4 to 1.2 kcal/mol)

reaction,heat of reaction (kcal/mol),Gibbs energy of reaction (kcal/mol)
CN(C)c1cccc(Oc2ccnc3ccccc23)c1 + O[N+](=O)[O-] ⇌ CN(C)c1cccc(Oc2cc([N+](=O)[O-])nc3ccccc23)c1 + O,-30.0,-28.5
CN(C)c1cccc(Oc2ccnc3ccccc23)c1 + ClCl ⇌ CN(CCl)c1cccc(Oc2ccnc3ccccc23)c1 + Cl,-32.6,-31.7
CC=CO + Br ⇌ CCC(O)Br,-17.2,-5.9
CC=CO + C=CC=C ⇌ CC1CC=CCC1O,-38.5,-23.0
O=[N+]([O-])C1(C(F)F)CN1 + ClCl ⇌ O=[N+]([O-])C1(C(F)F)NC1Cl + Cl,-25.1,-24.7
O=[N+]([O-])C1(C(F)F)CN1 + 3 [H][H] ⇌ NC1(C(F)F)CN1 + 2 O,-112.8,-109.6
COP(=O)(OC)OCS(C)=O + O ⇌ CO + COP(=O)(O)OCS(C)=O,-3.1,-3.2
COP(=O)(OC)OCS(C)=O + ClCl ⇌ COP(=O)(OC)OC(Cl)S(C)=O + Cl,-30.0,-29.0